Conformers of CC#C[C@@H]1C[C@@H]1/C=C\CC, calculated (gas phase, atoms numbered as in the SMILES, hydrogens last, from a machine-learned potential, ±0.4 kJ/mol)

| conformer | shape | relative energy (kJ/mol) |
| --- | --- | --- |
| 1 | C5-C6-C7-C8 143°; C7-C8-C9-C10 122° | 0.0 |
| 2 | C5-C6-C7-C8 -153°; C7-C8-C9-C10 120° | 3.4 |
| 3 | C5-C6-C7-C8 74°; C7-C8-C9-C10 -116° | 5.1 |
| 4 | C5-C6-C7-C8 -152°; C7-C8-C9-C10 -116° | 6.0 |
| 5 | C5-C6-C7-C8 -159°; C7-C8-C9-C10 -3° | 16.6 |